**Molecules in contact, calculated (isolated molecules, best geometry found, against the relaxed molecules far apart, machine-learned potential, ±0.1 kcal/mol)**

| pair | interaction energy (kcal/mol) | closest contact |
| --- | --- | --- |
| C[SiH2]P(C)C with Nc1ccccc1 | -6.5 | P···H 2.77 Å |
| [SiH3]/C=C/Cl with CNC | -5.3 | H···H 2.47 Å |
| CCCCN with Fc1ccccc1 | -4.1 | H···H 2.74 Å |
| O=C(O)CC=S with c1cc[nH]c1 | -7.8 | H···C 2.22 Å |

19
[SiH3]/C=C/Cl and CNC, interaction energy -5.3 kcal/mol
Si 0.0557 1.5231 -0.7890
C 0.7297 0.1140 -1.7967
C 1.4293 0.3552 -2.9033
Cl 2.0863 -0.8985 -3.9039
H -1.4155 1.5360 -0.7151
H 0.6535 1.6292 0.5545
H 0.4652 2.7393 -1.5358
H 0.5645 -0.9178 -1.5137
H 1.6518 1.3425 -3.2808
C -1.6046 -0.0862 1.8481
N -0.7251 -0.7088 0.8708
C 0.4636 -1.2675 1.4971
H -2.5126 0.2588 1.3585
H -1.0997 0.7818 2.2730
H -1.8773 -0.7561 2.6719
H -1.2288 -1.4434 0.3914
H 1.0771 -1.7681 0.7502
H 0.2361 -1.9790 2.2994
H 1.0510 -0.4544 1.9233